## Vibrations, calculated (gas phase, harmonic)

### CNCNc1cc(B(OC(=O)OC)O[P@@](C)CCl)c(P(C)C)[nH]1, C12H23BClN3O4P2

Frequencies (harmonic, cm-1): 14, 20, 33, 41, 43, 51, 61, 68, 78, 94, 97, 110, 116, 140, 143, 153, 165, 170, 181, 187, 203, 209, 218, 223, 226, 255, 261, 268, 285, 306, 320, 344, 370, 379, 415, 439, 455, 515, 544, 597, 628, 643, 669, 683, 684, 708, 715, 720, 727, 736, 754, 762, 795, 800, 805, 819, 825, 842, 886, 899, 917, 920, 922, 947, 962, 1006, 1016, 1067, 1077, 1105, 1142, 1159, 1162, 1177, 1191, 1195, 1210, 1226, 1237, 1254, 1294, 1308, 1311, 1318, 1325, 1345, 1359, 1393, 1426, 1433, 1439, 1454, 1457, 1461, 1464, 1478, 1478, 1479, 1486, 1489, 1492, 1498, 1502, 1510, 1516, 1528, 1538, 1642, 1780, 2975, 2989, 3018, 3024, 3028, 3038, 3067, 3069, 3100, 3104, 3116, 3123, 3130, 3134, 3138, 3144, 3151, 3156, 3182, 3244, 3536, 3577, 3604
Zero-point energy: 229.6 kcal/mol
Entropy at 298.15 K (vibrations below 60 cm^-1 counted as 60): 769.1 J/(mol K)
Rotational constants (GHz): 0.258, 0.128, 0.092

### CNCNc1cc(C(=O)OC)c(C(=O)B(O)O)c(SC)c1Cl, C12H16BClN2O5S

Frequencies (harmonic, cm-1): 25, 26, 43, 51, 57, 70, 81, 90, 101, 118, 127, 133, 148, 160, 165, 170, 195, 196, 215, 238, 241, 259, 274, 285, 315, 329, 360, 366, 393, 401, 422, 481, 493, 525, 549, 559, 568, 606, 635, 660, 673, 719, 724, 754, 765, 786, 800, 808, 865, 907, 925, 952, 985, 992, 1005, 1031, 1039, 1066, 1073, 1103, 1154, 1157, 1186, 1186, 1213, 1222, 1245, 1287, 1293, 1337, 1342, 1352, 1399, 1403, 1439, 1450, 1460, 1472, 1477, 1481, 1492, 1496, 1496, 1501, 1508, 1516, 1527, 1539, 1603, 1634, 1696, 1766, 2972, 2974, 3035, 3052, 3066, 3095, 3139, 3149, 3150, 3158, 3181, 3235, 3539, 3636, 3779, 3847
Zero-point energy: 180.7 kcal/mol
Entropy at 298.15 K (vibrations below 60 cm^-1 counted as 60): 694.8 J/(mol K)
Rotational constants (GHz): 0.280, 0.200, 0.131

### CNCOC(=O)[C@@H](Cl)[Si](C)(C)c1nccnc1[C@@H](C)N, C12H21ClN4O2Si

Frequencies (harmonic, cm-1): 17, 36, 37, 55, 66, 78, 90, 104, 107, 125, 137, 142, 149, 164, 173, 188, 195, 203, 224, 234, 256, 269, 283, 290, 349, 350, 372, 384, 426, 431, 475, 492, 511, 537, 610, 621, 652, 676, 700, 719, 732, 740, 770, 801, 807, 829, 836, 867, 870, 872, 892, 916, 934, 969, 988, 989, 1025, 1033, 1081, 1088, 1121, 1138, 1153, 1159, 1176, 1207, 1214, 1217, 1248, 1259, 1282, 1286, 1290, 1315, 1325, 1350, 1389, 1414, 1419, 1427, 1451, 1455, 1462, 1463, 1468, 1476, 1491, 1498, 1503, 1506, 1508, 1534, 1568, 1593, 1669, 1743, 3006, 3028, 3033, 3039, 3040, 3084, 3096, 3106, 3118, 3121, 3133, 3136, 3139, 3150, 3153, 3160, 3168, 3186, 3464, 3564, 3564
Zero-point energy: 209.1 kcal/mol
Entropy at 298.15 K (vibrations below 60 cm^-1 counted as 60): 674.7 J/(mol K)
Rotational constants (GHz): 0.354, 0.262, 0.203

### CNCOC(=O)[C@@H](Cl)[Si](C)(C)c1nccnc1[C@H](C)N, C12H21ClN4O2Si

Frequencies (harmonic, cm-1): 20, 30, 42, 52, 54, 73, 88, 97, 109, 118, 134, 148, 158, 174, 181, 185, 196, 202, 208, 213, 245, 256, 260, 286, 313, 345, 370, 400, 405, 433, 468, 496, 507, 578, 599, 620, 673, 702, 708, 721, 727, 749, 777, 803, 819, 828, 833, 848, 868, 876, 888, 921, 933, 949, 978, 991, 1019, 1041, 1050, 1094, 1102, 1117, 1160, 1161, 1168, 1211, 1212, 1247, 1257, 1278, 1288, 1293, 1294, 1308, 1341, 1348, 1397, 1409, 1423, 1424, 1452, 1455, 1463, 1464, 1466, 1471, 1495, 1498, 1502, 1506, 1514, 1536, 1571, 1595, 1667, 1740, 3022, 3032, 3036, 3041, 3080, 3092, 3101, 3105, 3115, 3120, 3122, 3127, 3131, 3134, 3137, 3171, 3173, 3189, 3479, 3563, 3576
Zero-point energy: 209.1 kcal/mol
Entropy at 298.15 K (vibrations below 60 cm^-1 counted as 60): 679.9 J/(mol K)
Rotational constants (GHz): 0.518, 0.175, 0.164

### CNCOC(=O)C[P@@](C)c1ccc(CO)cc1, C12H18NO3P

Frequencies (harmonic, cm-1): 24, 29, 42, 52, 77, 96, 107, 128, 137, 152, 177, 209, 212, 239, 255, 267, 295, 320, 321, 372, 383, 405, 429, 467, 502, 529, 614, 643, 656, 706, 727, 738, 760, 775, 811, 824, 845, 854, 860, 910, 930, 947, 967, 976, 988, 990, 1036, 1040, 1064, 1119, 1135, 1143, 1160, 1205, 1209, 1210, 1243, 1247, 1260, 1299, 1303, 1323, 1338, 1347, 1378, 1420, 1421, 1434, 1450, 1460, 1470, 1475, 1496, 1500, 1512, 1514, 1535, 1539, 1606, 1651, 1759, 3022, 3024, 3042, 3062, 3090, 3090, 3098, 3125, 3126, 3132, 3148, 3166, 3168, 3177, 3193, 3195, 3570, 3830
Zero-point energy: 182.0 kcal/mol
Entropy at 298.15 K (vibrations below 60 cm^-1 counted as 60): 583.9 J/(mol K)
Rotational constants (GHz): 0.603, 0.298, 0.248

### CNCOC(=O)O/N=C(/OC(F)(F)F)c1nnns1, C6H6F3N5O4S

Frequencies (harmonic, cm-1): 12, 27, 34, 48, 59, 65, 82, 105, 123, 151, 187, 197, 209, 237, 252, 281, 322, 338, 404, 446, 484, 513, 516, 566, 602, 625, 655, 655, 670, 699, 731, 743, 767, 788, 806, 846, 898, 936, 971, 985, 1036, 1050, 1070, 1161, 1166, 1210, 1224, 1243, 1263, 1264, 1298, 1307, 1345, 1367, 1418, 1452, 1464, 1501, 1504, 1516, 1543, 1679, 1833, 3018, 3095, 3111, 3140, 3183, 3580
Zero-point energy: 97.3 kcal/mol
Entropy at 298.15 K (vibrations below 60 cm^-1 counted as 60): 585.1 J/(mol K)
Rotational constants (GHz): 0.396, 0.244, 0.161